Isomers (calculated, gas phase, 298.15 K)

C9H11BO3 (±1 kJ/mol)

isomer: relative enthalpy (kJ/mol)
OB(O)[C@@H]1C[C@@H]1Oc1ccccc1: 0
OB(O)[C@@H]1C[C@H]1Oc1ccccc1: 5

C12H12O2 (±3 kJ/mol)

CC(=O)OCC#CCc1ccccc1: 0
C=C[C@@H](O/C=C/C=O)c1ccccc1: 25